Conformers (computed, gas phase, atoms numbered as in the SMILES, hydrogens last, from a machine-learned potential, ±0.4 kJ/mol)

CC/C(O)=C\N

| conformer | shape | relative energy (kJ/mol) |
| --- | --- | --- |
| 1 | C1-C2-C3-O4 74°; C2-C3-O4-H12 -174°; C3-C5-N6-H14 -131° | 0.0 |
| 2 | C1-C2-C3-O4 -70°; C2-C3-O4-H12 -44°; C3-C5-N6-H14 142° | 4.1 |
| 3 | C1-C2-C3-O4 175°; C2-C3-O4-H12 176°; C3-C5-N6-H14 18° | 11.9 |
| 4 | C1-C2-C3-O4 178°; C2-C3-O4-H12 43°; C3-C5-N6-H14 25° | 15.0 |

c1ncc(/N=N/c2ccc3c(c2)[C@@H]2CCC[C@@H]2SCC3)[nH]1

| conformer | shape | relative energy (kJ/mol) |
| --- | --- | --- |
| 1 | C3-C4-N5-N6 -180°; N5-N6-C7-C8 179° | 0.0 |
| 2 | C3-C4-N5-N6 180°; N5-N6-C7-C8 -179° | 11.0 |
| 3 | C3-C4-N5-N6 -180°; N5-N6-C7-C8 1° | 11.2 |
| 4 | C3-C4-N5-N6 -1°; N5-N6-C7-C8 179° | 12.9 |
| 5 | C3-C4-N5-N6 0°; N5-N6-C7-C8 -2° | 13.2 |

c1ncc(/N=N/c2ccc3c(c2)[C@@H]2CCC[C@H]2SCC3)[nH]1

| conformer | shape | relative energy (kJ/mol) |
| --- | --- | --- |
| 1 | C3-C4-N5-N6 -180°; N5-N6-C7-C8 179° | 0.0 |
| 2 | C3-C4-N5-N6 180°; N5-N6-C7-C8 0° | 0.8 |
| 3 | C3-C4-N5-N6 180°; N5-N6-C7-C8 178° | 2.9 |
| 4 | C3-C4-N5-N6 180°; N5-N6-C7-C8 0° | 3.9 |

Nc1ccc2cccc(C(=O)[C@@]34CCC[C@@H]3c3ncncc34)c2c1

| conformer | shape | relative energy (kJ/mol) |
| --- | --- | --- |
| 1 | H25-N1-C2-C3 -161°; C8-C9-C10-O11 151°; C9-C10-C12-C13 94° | 0.0 |
| 2 | H25-N1-C2-C3 30°; C8-C9-C10-O11 152°; C9-C10-C12-C13 94° | 0.3 |
| 3 | H25-N1-C2-C3 29°; C8-C9-C10-O11 -60°; C9-C10-C12-C13 134° | 3.2 |
| 4 | H25-N1-C2-C3 -28°; C8-C9-C10-O11 -59°; C9-C10-C12-C13 132° | 4.4 |